Bond lengths and angles, calculated (gas phase, atoms numbered as in the SMILES, hydrogens last)

N[C@H](C(=O)NCC(=O)O)c1ccc([N+](=O)[O-])cc1

| bond | length (Å) |
| --- | --- |
| N1-C2 | 1.468 |
| C2-C3 | 1.530 |
| C3=O4 | 1.217 |
| C3-N5 | 1.356 |
| N5-C6 | 1.431 |
| C6-C7 | 1.517 |
| C7=O8 | 1.202 |
| C7-O9 | 1.342 |
| C2-C10 | 1.511 |
| C10:C11 | 1.392 |
| C11:C12 | 1.389 |
| C12:C13 | 1.384 |
| C13-N14 | 1.468 |
| N14=O15 | 1.222 |
| N14-O16 | 1.223 |
| C13:C17 | 1.388 |
| C17:C18 | 1.386 |
| C18:C10 | 1.398 |
| N1-H19 | 1.011 |
| N1-H20 | 1.014 |
| C2-H21 | 1.091 |
| N5-H22 | 1.007 |
| C6-H23 | 1.088 |
| C6-H24 | 1.088 |
| O9-H25 | 0.965 |
| C11-H26 | 1.082 |
| C12-H27 | 1.078 |
| C17-H28 | 1.078 |
| C18-H29 | 1.084 |

| angle | value (degrees) |
| --- | --- |
| N1-C2-C3 | 110.9 |
| N1-C2-C10 | 113.4 |
| C3-C2-C10 | 110.0 |
| C2-C3-O4 | 121.7 |
| C2-C3-N5 | 115.0 |
| O4-C3-N5 | 123.3 |
| C3-N5-C6 | 118.4 |
| N5-C6-C7 | 111.6 |
| C6-C7-O8 | 125.4 |
| C6-C7-O9 | 110.8 |
| O8-C7-O9 | 123.7 |
| C2-C10-C11 | 120.6 |
| C2-C10-C18 | 119.8 |
| C11-C10-C18 | 119.5 |

CC(=O)CCC[C@H](Cl)[S@](C)=O

| bond | length (Å) |
| --- | --- |
| C1-C2 | 1.506 |
| C2=O3 | 1.213 |
| C2-C4 | 1.515 |
| C4-C5 | 1.519 |
| C5-C6 | 1.527 |
| C6-C7 | 1.516 |
| C7-Cl8 | 1.785 |
| C7-S9 | 1.839 |
| S9-C10 | 1.795 |
| S9=O11 | 1.482 |
| C1-H12 | 1.090 |
| C1-H13 | 1.085 |
| C1-H14 | 1.090 |
| C4-H15 | 1.095 |
| C4-H16 | 1.094 |
| C5-H17 | 1.087 |
| C5-H18 | 1.091 |
| C6-H19 | 1.089 |
| C6-H20 | 1.094 |
| C7-H21 | 1.089 |
| C10-H22 | 1.089 |
| C10-H23 | 1.087 |
| C10-H24 | 1.088 |

| angle | value (degrees) |
| --- | --- |
| C1-C2-O3 | 121.6 |
| C1-C2-C4 | 116.4 |
| O3-C2-C4 | 122.0 |
| C2-C4-C5 | 113.8 |
| C4-C5-C6 | 111.5 |
| C5-C6-C7 | 113.6 |
| C6-C7-Cl8 | 110.4 |
| C6-C7-S9 | 118.1 |
| Cl8-C7-S9 | 105.9 |
| C7-S9-C10 | 98.1 |
| C7-S9-O11 | 106.7 |
| C10-S9-O11 | 107.1 |

NCc1cc2ccc(C3CC3)cc2o1

| bond | length (Å) |
| --- | --- |
| N1-C2 | 1.462 |
| C2-C3 | 1.488 |
| C3:C4 | 1.354 |
| C4:C5 | 1.441 |
| C5:C6 | 1.397 |
| C6:C7 | 1.385 |
| C7:C8 | 1.409 |
| C8-C9 | 1.484 |
| C9-C10 | 1.508 |
| C10-C11 | 1.497 |
| C8:C12 | 1.392 |
| C12:C13 | 1.384 |
| C13:O14 | 1.364 |
| O14:C3 | 1.376 |
| C13:C5 | 1.395 |
| C11-C9 | 1.508 |
| N1-H15 | 1.012 |
| N1-H16 | 1.012 |
| C2-H17 | 1.089 |
| C2-H18 | 1.090 |
| C4-H19 | 1.076 |
| C6-H20 | 1.081 |
| C7-H21 | 1.082 |
| C9-H22 | 1.081 |
| C10-H23 | 1.080 |
| C10-H24 | 1.079 |
| C11-H25 | 1.079 |
| C11-H26 | 1.080 |
| C12-H27 | 1.081 |

| angle | value (degrees) |
| --- | --- |
| N1-C2-C3 | 115.0 |
| C2-C3-C4 | 133.1 |
| C2-C3-O14 | 115.4 |
| C4-C3-O14 | 111.5 |
| C3-C4-C5 | 106.4 |
| C4-C5-C6 | 136.3 |
| C4-C5-C13 | 105.4 |
| C6-C5-C13 | 118.4 |
| C5-C6-C7 | 118.6 |
| C6-C7-C8 | 122.2 |
| C7-C8-C9 | 121.4 |
| C7-C8-C12 | 119.6 |
| C9-C8-C12 | 119.0 |
| C8-C9-C10 | 120.8 |

CC[C@H]1CC[C@H]([S@@](C)=O)C1

| bond | length (Å) |
| --- | --- |
| C1-C2 | 1.523 |
| C2-C3 | 1.519 |
| C3-C4 | 1.527 |
| C4-C5 | 1.531 |
| C5-C6 | 1.544 |
| C6-S7 | 1.813 |
| S7-C8 | 1.797 |
| S7=O9 | 1.483 |
| C6-C10 | 1.536 |
| C10-C3 | 1.530 |
| C1-H11 | 1.089 |
| C1-H12 | 1.090 |
| C1-H13 | 1.089 |
| C2-H14 | 1.093 |
| C2-H15 | 1.094 |
| C3-H16 | 1.097 |
| C4-H17 | 1.089 |
| C4-H18 | 1.093 |
| C5-H19 | 1.088 |
| C5-H20 | 1.094 |
| C6-H21 | 1.090 |
| C8-H22 | 1.088 |
| C8-H23 | 1.087 |
| C8-H24 | 1.089 |
| C10-H25 | 1.090 |
| C10-H26 | 1.093 |

| angle | value (degrees) |
| --- | --- |
| C1-C2-C3 | 113.2 |
| C2-C3-C4 | 114.2 |
| C2-C3-C10 | 114.4 |
| C4-C3-C10 | 102.1 |
| C3-C4-C5 | 104.1 |
| C4-C5-C6 | 104.9 |
| C5-C6-S7 | 110.2 |
| C5-C6-C10 | 106.3 |
| S7-C6-C10 | 108.9 |
| C6-S7-C8 | 96.3 |
| C6-S7-O9 | 107.6 |
| C8-S7-O9 | 106.1 |
| C6-C10-C3 | 105.0 |

CC[C@H]1CC[C@@H]([S@@](C)=O)C1

| bond | length (Å) |
| --- | --- |
| C1-C2 | 1.523 |
| C2-C3 | 1.520 |
| C3-C4 | 1.527 |
| C4-C5 | 1.526 |
| C5-C6 | 1.540 |
| C6-S7 | 1.811 |
| S7-C8 | 1.798 |
| S7=O9 | 1.483 |
| C6-C10 | 1.541 |
| C10-C3 | 1.535 |
| C1-H11 | 1.091 |
| C1-H12 | 1.089 |
| C1-H13 | 1.090 |
| C2-H14 | 1.092 |
| C2-H15 | 1.094 |
| C3-H16 | 1.096 |
| C4-H17 | 1.094 |
| C4-H18 | 1.089 |
| C5-H19 | 1.090 |
| C5-H20 | 1.090 |
| C6-H21 | 1.090 |
| C8-H22 | 1.089 |
| C8-H23 | 1.087 |
| C8-H24 | 1.088 |
| C10-H25 | 1.088 |
| C10-H26 | 1.097 |

| angle | value (degrees) |
| --- | --- |
| C1-C2-C3 | 113.2 |
| C2-C3-C4 | 114.7 |
| C2-C3-C10 | 114.2 |
| C4-C3-C10 | 102.4 |
| C3-C4-C5 | 103.4 |
| C4-C5-C6 | 104.4 |
| C5-C6-S7 | 109.0 |
| C5-C6-C10 | 106.2 |
| S7-C6-C10 | 110.5 |
| C6-S7-C8 | 96.4 |
| C6-S7-O9 | 107.5 |
| C8-S7-O9 | 106.1 |
| C6-C10-C3 | 105.5 |